**Electron affinities of radicals, computed (gas phase, 298.15 K, from a machine-learned potential, ±2 kJ/mol)**

radical	anion	electron affinity (kJ/mol)
CCC([O])COOC	CCC([O-])COOC	210.9
[CH2]C(=O)Nc1ccnc(-c2ccccc2)c1	[CH2-]C(=O)Nc1ccnc(-c2ccccc2)c1	222.1
NC(=O)C1=CC=C(O)[N]1	NC(=O)c1ccc(O)[n-]1	234.9
[NH]C(=O)c1ccc(O)[nH]1	[NH-]C(=O)c1ccc(O)[nH]1	279.5
CC(=O)[N]c1ccnc(-c2ccccc2)c1	CC(=O)[N-]c1ccnc(-c2ccccc2)c1	312.8
CSc1cccc(C(=O)c2cccc3c2N=C[N]3)c1	CSc1cccc(C(=O)c2cccc3[n-]cnc23)c1	357.4